Isomers (calculated, gas phase, 298.15 K)

C17H26N4O (±0.3 kcal/mol)

isomer	ΔH relative to the lowest isomer listed (kcal/mol)
N[C@H]1CCc2cccc(CNC(=O)N[C@H]3CCCNC3)c2C1	0.0
N[C@H]1CCc2cccc(CNC(=O)N[C@@H]3CCCNC3)c2C1	1.6

C8H6ClN5 (±0.2 kcal/mol)

isomer	ΔH relative to the lowest isomer listed (kcal/mol)
Cl/C(=N\c1ccccn1)c1nc[nH]n1	0.0
Cl/C(=N/c1ccccn1)c1nc[nH]n1	1.6

C6H10O3 (±0.19 kcal/mol)

isomer	ΔH relative to the lowest isomer listed (kcal/mol)
CC(=O)C/C=C\C(O)O	0.0
CC(=O)C/C=C/C(O)O	1.0

C12H19N5OS (±0.3 kcal/mol)

isomer	ΔH relative to the lowest isomer listed (kcal/mol)
N[C@H]1C[C@]2(/C=C/COc3nnsn3)CCCC[C@@H]2N1	0.0
N[C@H]1C[C@]2(/C=C/COc3nnsn3)CCCC[C@H]2N1	2.3
N[C@H]1C[C@@]2(/C=C/COc3nnsn3)CCCC[C@@H]2N1	3.5
N[C@H]1C[C@]2(/C=C\COc3nnsn3)CCCC[C@@H]2N1	4.7

C8H13BO3 (±0.2 kcal/mol)

isomer	ΔH relative to the lowest isomer listed (kcal/mol)
C=CC/C=C/OCC(=C)B(O)O	0.0
C=CC/C=C\OCC(=C)B(O)O	0.9

C7H10ClF2N (±0.5 kcal/mol)

isomer	ΔH relative to the lowest isomer listed (kcal/mol)
FC(F)/C=C/[C@H]1CCN[C@H]1Cl	0.0
C=C[C@H](CCl)N/C=C/C(F)F	15.0